Calculated positions (Å) and forces (eV/Å, ±0.009), a distorted molecule. Atoms in the order of the SMILES, hydrogens last

## CC(C)(C)[C@@H](CO)C(=O)O

Energy above the relaxed shape: 0.459 eV

atom x y z Fx Fy Fz
C1 -1.340 -0.639 -0.811 -0.024 0.307 0.914
C2 0.172 -0.460 -0.584 -0.590 -0.414 1.376
C3 0.804 0.135 -1.792 -0.983 1.326 -0.784
C4 0.789 -1.819 -0.324 -0.866 -1.836 -0.661
C5 0.451 0.416 0.683 -0.761 1.284 -0.733
C6 0.432 1.945 0.453 -1.363 -1.570 -1.722
O7 -0.823 2.382 -0.054 3.860 1.413 -3.366
C8 -0.499 0.136 1.801 0.887 -1.361 0.852
O9 -1.463 0.772 2.119 -0.458 0.277 -0.015
O10 -0.106 -0.971 2.528 -0.923 0.667 0.039
H11 -1.825 -1.157 0.040 0.292 0.314 -0.306
H12 -1.824 0.334 -0.948 0.066 -0.336 -0.094
H13 -1.499 -1.271 -1.662 -0.094 -0.223 -0.640
H14 0.320 1.106 -2.054 0.309 -0.738 0.076
H15 0.675 -0.547 -2.617 -0.025 -0.181 -0.419
H16 1.843 0.319 -1.671 1.015 0.084 0.190
H17 1.843 -1.803 -0.199 1.064 0.390 0.080
H18 0.615 -2.510 -1.197 -0.008 0.679 0.709
H19 0.403 -2.341 0.565 -0.120 0.381 -0.317
H20 1.435 0.226 1.032 0.991 -0.578 0.365
H21 0.678 2.409 1.349 0.384 1.039 1.685
H22 1.176 2.190 -0.291 0.104 0.176 -0.150
H23 -1.468 2.190 0.527 -3.242 -1.108 3.350
H24 -0.787 -1.062 3.227 0.486 0.009 -0.430